## Reaction enthalpies from bond strengths (computed, gas phase, 298.15 K, bond dissociation enthalpies in kJ/mol, ±2 kJ/mol)

CC(C)(C)C(CF)CCF + hydrogen bromide (Br) → FCCC(Br)CF + isobutane (CC(C)C); broken C-C in CC(C)(C)C(CF)CCF 347.0, Br-H in hydrogen bromide (Br) 364.7; formed C-Br in FCCC(Br)CF 298.7, C-H in isobutane (CC(C)C) 404.9; ΔH 711.7 - 703.6 = 8.1 kJ/mol

C=CC=C(C=O)c1ccc([N+](=O)[O-])cc1 + hydrogen sulfide (S) → O=[N+]([O-])c1ccc(S)cc1 + C=CC=CC=O; broken C-C in C=CC=C(C=O)c1ccc([N+](=O)[O-])cc1 493.6, S-H in hydrogen sulfide (S) 380.5; formed C-S in O=[N+]([O-])c1ccc(S)cc1 369.8, C-H in C=CC=CC=O 474.5; ΔH 874.1 - 844.3 = 29.8 kJ/mol